# Computed vibrations of C#Cc1ccccc1CCN1CCCC1, C14H17N (isolated molecules, harmonic)

Frequencies (harmonic, cm-1): 30, 36, 63, 88, 101, 125, 147, 160, 239, 244, 341, 364, 376, 399, 476, 502, 540, 562, 586, 619, 641, 648, 658, 737, 758, 771, 782, 799, 857, 876, 890, 914, 922, 969, 977, 986, 1001, 1040, 1060, 1068, 1073, 1124, 1127, 1157, 1176, 1184, 1206, 1213, 1234, 1238, 1248, 1277, 1281, 1302, 1316, 1325, 1328, 1336, 1343, 1367, 1392, 1419, 1482, 1491, 1493, 1504, 1511, 1512, 1521, 1531, 1616, 1648, 2159, 2916, 2922, 2928, 3054, 3058, 3068, 3077, 3089, 3098, 3109, 3112, 3130, 3173, 3188, 3198, 3210, 3460
Zero-point energy: 725 kJ/mol
Entropy at 298.15 K (vibrations below 60 cm^-1 counted as 60): 496.7 J/(mol K)
Rotational constants (GHz): 1.313, 0.298, 0.259